# Bond lengths and angles, calculated (gas phase, atoms numbered as in the SMILES, hydrogens last)

## COc1ccc([C@H](O)/C=C/C(=O)CCl)cc1

bond: length (Å)
- C1-O2: 1.415
- O2-C3: 1.357
- C3:C4: 1.390
- C4:C5: 1.397
- C5:C6: 1.386
- C6-C7: 1.512
- C7-O8: 1.420
- C7-C9: 1.494
- C9=C10: 1.335
- C10-C11: 1.479
- C11=O12: 1.214
- C11-C13: 1.518
- C13-Cl14: 1.783
- C6:C15: 1.400
- C15:C16: 1.380
- C16:C3: 1.400
- C1-H17: 1.091
- C1-H18: 1.084
- C1-H19: 1.091
- C4-H20: 1.079
- C5-H21: 1.083
- C7-H22: 1.097
- O8-H23: 0.959
- C9-H24: 1.084
- C10-H25: 1.080
- C13-H26: 1.088
- C13-H27: 1.083
- C15-H28: 1.082
- C16-H29: 1.080

angle: value (degrees)
- C1-O2-C3: 117.0
- O2-C3-C4: 124.5
- O2-C3-C16: 115.6
- C4-C3-C16: 119.9
- C3-C4-C5: 119.2
- C4-C5-C6: 121.3
- C5-C6-C7: 121.2
- C5-C6-C15: 118.7
- C7-C6-C15: 120.1
- C6-C7-O8: 112.0
- C6-C7-C9: 110.5
- O8-C7-C9: 108.5
- C7-C9-C10: 124.6
- C9-C10-C11: 120.2

## COc1ccc([C@H](O)/C=C\C(=O)CCl)cc1

bond: length (Å)
- C1-O2: 1.414
- O2-C3: 1.361
- C3:C4: 1.390
- C4:C5: 1.397
- C5:C6: 1.385
- C6-C7: 1.506
- C7-O8: 1.415
- C7-C9: 1.516
- C9=C10: 1.342
- C10-C11: 1.472
- C11=O12: 1.219
- C11-C13: 1.516
- C13-Cl14: 1.779
- C6:C15: 1.398
- C15:C16: 1.382
- C16:C3: 1.397
- C1-H17: 1.091
- C1-H18: 1.091
- C1-H19: 1.085
- C4-H20: 1.079
- C5-H21: 1.079
- C7-H22: 1.096
- O8-H23: 0.965
- C9-H24: 1.084
- C10-H25: 1.082
- C13-H26: 1.084
- C13-H27: 1.088
- C15-H28: 1.084
- C16-H29: 1.080

angle: value (degrees)
- C1-O2-C3: 116.7
- O2-C3-C4: 124.6
- O2-C3-C16: 115.7
- C4-C3-C16: 119.7
- C3-C4-C5: 119.7
- C4-C5-C6: 121.0
- C5-C6-C7: 122.0
- C5-C6-C15: 118.7
- C7-C6-C15: 119.3
- C6-C7-O8: 109.5
- C6-C7-C9: 110.9
- O8-C7-C9: 110.5
- C7-C9-C10: 125.4
- C9-C10-C11: 123.8

## COc1ccc([C@H](O)/C=C\C(=O)N(C)C)cc1

bond: length (Å)
- C1-O2: 1.414
- O2-C3: 1.362
- C3:C4: 1.390
- C4:C5: 1.397
- C5:C6: 1.385
- C6-C7: 1.523
- C7-O8: 1.412
- C7-C9: 1.518
- C9=C10: 1.335
- C10-C11: 1.496
- C11=O12: 1.232
- C11-N13: 1.351
- N13-C14: 1.449
- N13-C15: 1.448
- C6:C16: 1.399
- C16:C17: 1.383
- C17:C3: 1.397
- C1-H18: 1.092
- C1-H19: 1.091
- C1-H20: 1.085
- C4-H21: 1.079
- C5-H22: 1.080
- C7-H23: 1.091
- O8-H24: 0.971
- C9-H25: 1.083
- C10-H26: 1.083
- C14-H27: 1.089
- C14-H28: 1.092
- C14-H29: 1.084
- C15-H30: 1.085
- C15-H31: 1.092
- C15-H32: 1.090
- C16-H33: 1.083
- C17-H34: 1.081

angle: value (degrees)
- C1-O2-C3: 116.8
- O2-C3-C4: 124.6
- O2-C3-C17: 115.7
- C4-C3-C17: 119.6
- C3-C4-C5: 119.7
- C4-C5-C6: 121.3
- C5-C6-C7: 121.5
- C5-C6-C16: 118.2
- C7-C6-C16: 120.2
- C6-C7-O8: 113.1
- C6-C7-C9: 111.8
- O8-C7-C9: 110.5
- C7-C9-C10: 123.9
- C9-C10-C11: 121.9

## COc1ccc([C@H](O)/C=C\C(=O)P(C)C)cc1

bond: length (Å)
- C1-O2: 1.413
- O2-C3: 1.361
- C3:C4: 1.397
- C4:C5: 1.382
- C5:C6: 1.398
- C6-C7: 1.507
- C7-O8: 1.414
- C7-C9: 1.517
- C9=C10: 1.342
- C10-C11: 1.478
- C11=O12: 1.225
- C11-P13: 1.851
- P13-C14: 1.826
- P13-C15: 1.841
- C6:C16: 1.385
- C16:C17: 1.397
- C17:C3: 1.390
- C1-H18: 1.091
- C1-H19: 1.091
- C1-H20: 1.085
- C4-H21: 1.081
- C5-H22: 1.084
- C7-H23: 1.097
- O8-H24: 0.966
- C9-H25: 1.084
- C10-H26: 1.083
- C14-H27: 1.089
- C14-H28: 1.087
- C14-H29: 1.089
- C15-H30: 1.088
- C15-H31: 1.090
- C15-H32: 1.089
- C16-H33: 1.079
- C17-H34: 1.079

angle: value (degrees)
- C1-O2-C3: 116.8
- O2-C3-C4: 115.7
- O2-C3-C17: 124.6
- C4-C3-C17: 119.7
- C3-C4-C5: 119.9
- C4-C5-C6: 121.1
- C5-C6-C7: 119.5
- C5-C6-C16: 118.6
- C7-C6-C16: 121.9
- C6-C7-O8: 109.4
- C6-C7-C9: 110.9
- O8-C7-C9: 110.6
- C7-C9-C10: 125.3
- C9-C10-C11: 124.3